Bond dissociation enthalpy by substituent (calculated, gas phase, 298.15 K, from a machine-learned potential, ±0.6 kcal/mol):

substituent: molecule | product | bond dissociation enthalpy (kcal/mol)
- vinyl: C=CCNS(=O)(=O)c1ccccc1 | [CH2]C=C + [NH]S(=O)(=O)c1ccccc1 | 74.9
- ethynyl: C#CCNS(=O)(=O)c1ccccc1 | C#C[CH2] + [NH]S(=O)(=O)c1ccccc1 | 76.2
- phenyl: O=S(=O)(NCc1ccccc1)c1ccccc1 | [NH]S(=O)(=O)c1ccccc1 + [CH2]c1ccccc1 | 78.2
- cyano: N#CCNS(=O)(=O)c1ccccc1 | [CH2]C#N + [NH]S(=O)(=O)c1ccccc1 | 78.5
- formyl: O=CCNS(=O)(=O)c1ccccc1 | [CH2]C=O + [NH]S(=O)(=O)c1ccccc1 | 82.2
- methylthio: CSCNS(=O)(=O)c1ccccc1 | [CH2]SC + [NH]S(=O)(=O)c1ccccc1 | 82.3
- mercapto: O=S(=O)(NCS)c1ccccc1 | [NH]S(=O)(=O)c1ccccc1 + [CH2]S | 82.5
- dimethylamino: CN(C)CNS(=O)(=O)c1ccccc1 | [CH2]N(C)C + [NH]S(=O)(=O)c1ccccc1 | 83.9
- acetyl: CC(=O)CNS(=O)(=O)c1ccccc1 | [CH2]C(C)=O + [NH]S(=O)(=O)c1ccccc1 | 84.8
- carboxy: O=C(O)CNS(=O)(=O)c1ccccc1 | [CH2]C(=O)O + [NH]S(=O)(=O)c1ccccc1 | 85.1
- amino: NCNS(=O)(=O)c1ccccc1 | [CH2]N + [NH]S(=O)(=O)c1ccccc1 | 85.4
- methoxycarbonyl: COC(=O)CNS(=O)(=O)c1ccccc1 | [CH2]C(=O)OC + [NH]S(=O)(=O)c1ccccc1 | 86.0
- carbamoyl: NC(=O)CNS(=O)(=O)c1ccccc1 | [CH2]C(N)=O + [NH]S(=O)(=O)c1ccccc1 | 86.7
- acetamido: CC(=O)NCNS(=O)(=O)c1ccccc1 | [CH2]NC(C)=O + [NH]S(=O)(=O)c1ccccc1 | 87.2
- cyclopropyl: O=S(=O)(NCC1CC1)c1ccccc1 | [NH]S(=O)(=O)c1ccccc1 + [CH2]C1CC1 | 87.7
- H: CNS(=O)(=O)c1ccccc1 | [CH3] + [NH]S(=O)(=O)c1ccccc1 | 88.5
- chloro: O=S(=O)(NCCl)c1ccccc1 | [NH]S(=O)(=O)c1ccccc1 + [CH2]Cl | 88.6
- trifluoromethyl: O=S(=O)(NCC(F)(F)F)c1ccccc1 | [NH]S(=O)(=O)c1ccccc1 + [CH2]C(F)(F)F | 89.2
- methyl: CCNS(=O)(=O)c1ccccc1 | [CH2]C + [NH]S(=O)(=O)c1ccccc1 | 89.5
- bromo: O=S(=O)(NCBr)c1ccccc1 | [NH]S(=O)(=O)c1ccccc1 + [CH2]Br | 89.8
- ethyl: CCCNS(=O)(=O)c1ccccc1 | [CH2]CC + [NH]S(=O)(=O)c1ccccc1 | 89.9
- methoxy: COCNS(=O)(=O)c1ccccc1 | [CH2]OC + [NH]S(=O)(=O)c1ccccc1 | 90.0
- isopropyl: CC(C)CNS(=O)(=O)c1ccccc1 | [CH2]C(C)C + [NH]S(=O)(=O)c1ccccc1 | 90.3
- nitro: O=[N+]([O-])CNS(=O)(=O)c1ccccc1 | [CH2][N+](=O)[O-] + [NH]S(=O)(=O)c1ccccc1 | 90.5
- tert-butyl: CC(C)(C)CNS(=O)(=O)c1ccccc1 | [CH2]C(C)(C)C + [NH]S(=O)(=O)c1ccccc1 | 91.1
- methylsulfonyl: CS(=O)(=O)CNS(=O)(=O)c1ccccc1 | [CH2]S(C)(=O)=O + [NH]S(=O)(=O)c1ccccc1 | 91.4
- hydroxymethyl: O=S(=O)(NCCO)c1ccccc1 | [NH]S(=O)(=O)c1ccccc1 + [CH2]CO | 91.6
- benzyl: O=S(=O)(NCCc1ccccc1)c1ccccc1 | [NH]S(=O)(=O)c1ccccc1 + [CH2]Cc1ccccc1 | 91.9
- hydroxy: O=S(=O)(NCO)c1ccccc1 | [NH]S(=O)(=O)c1ccccc1 + [CH2]O | 92.1
- aminomethyl: NCCNS(=O)(=O)c1ccccc1 | [CH2]CN + [NH]S(=O)(=O)c1ccccc1 | 92.4
- acetoxy: CC(=O)OCNS(=O)(=O)c1ccccc1 | [CH2]OC(C)=O + [NH]S(=O)(=O)c1ccccc1 | 94.6
- fluoro: O=S(=O)(NCF)c1ccccc1 | [NH]S(=O)(=O)c1ccccc1 + [CH2]F | 95.1